Computed interaction energies (isolated molecules, molecules kept rigid in the shapes that they have in contact, zero with the same shapes far apart, ±0.004 eV):

**hydrogen sulfide, S and isobutane, CC(C)C, S···C**

distance (Å): interaction energy (eV)
3.36: -0.025
3.56: -0.055
3.76: -0.062
3.96: -0.058
4.16: -0.050
4.46: -0.038
4.76: -0.027
5.26: -0.015
5.76: -0.009
6.76: -0.003
7.76: -0.002
9.76: 0.000

**allyl alcohol, C=CCO and pyrrole, c1cc[nH]c1, O···H**

1.56: -0.089
1.76: -0.256
1.96: -0.292
2.16: -0.274
2.36: -0.237
2.66: -0.181
2.96: -0.135
3.46: -0.084
3.96: -0.054
4.96: -0.026
5.96: -0.014
7.96: -0.006

**OCCCS and ethylene oxide, C1CO1, H···O**

1.63: -0.173
1.83: -0.305
2.03: -0.334
2.23: -0.319
2.43: -0.286
2.73: -0.232
3.03: -0.183
3.53: -0.122
4.03: -0.081
5.03: -0.038
6.03: -0.019
8.03: -0.006

**C[S@@](=O)/C=C/N and dimethyl ether, COC, N···O**

2.57: -0.130
2.77: -0.275
2.97: -0.307
3.17: -0.290
3.37: -0.255
3.67: -0.198
3.97: -0.150
4.47: -0.095
4.97: -0.061
5.97: -0.028
6.97: -0.015
8.97: -0.005